Electron affinities of radicals (calculated, isolated molecules, 298.15 K, machine-learned potential, ±0.02 eV)

radical: anion; electron affinity (eV)
- [CH2]C(=O)OCCSC: [CH2-]C(=O)OCCSC; 1.973